Computed geometry (gas phase, Å, at the energy minimum)

10
C2HF3N4
F -0.3045 -2.1030 -0.2162
F 0.3720 0.2630 -2.0988
C -0.3435 0.7647 -1.0842
N 0.0657 0.1507 0.1409
N 0.5578 -1.2253 1.7482
H -0.1900 1.8358 -0.9951
C 0.0936 -1.1314 0.5444
F -1.6319 0.4858 -1.3195
N 0.5480 0.8928 1.1707
N 0.8326 0.0668 2.1095
SMILES: Fc1nnnn1C(F)F

17
C7H8O2
H 2.4869 -1.4053 -0.3844
C -0.7922 -0.2206 1.5748
O -1.5444 0.8582 -1.0801
H -0.7254 2.1305 -2.5745
C 0.3557 -0.5894 0.7701
C -0.3589 0.2146 -1.5418
H -0.4790 -0.3418 -2.4635
C 0.5469 -0.4203 -0.5558
H 0.0189 2.2828 -0.8953
H 1.1667 -1.0734 1.3094
H -1.6270 0.2534 1.0822
O 2.1125 -0.8447 -2.2864
C -0.5008 1.6712 -1.6216
H -1.6705 -0.1906 3.4966
C 1.8100 -0.9281 -1.1154
C -0.8174 -0.4617 2.8931
H 0.0180 -0.9350 3.3928
SMILES: C=C/C=C(/C=O)[C@@H]1CO1

17
C7H8O2
O 0.2973 2.4626 -1.6733
C -1.0655 -1.4939 -0.8975
H -1.3741 -3.0527 0.4907
H 0.2921 2.5294 0.9372
H -1.9150 -3.3992 -1.2435
H 2.4977 1.8939 1.9306
C -0.4728 -0.5791 0.0593
C -0.0314 0.6766 -0.1692
C 1.8747 1.1244 1.4949
H 2.3790 0.2428 1.1197
O 0.6572 0.8623 2.1981
H -1.1800 -1.1876 -1.9280
C -0.1138 1.3362 -1.4795
H -0.5729 0.7662 -2.3000
C -1.4743 -2.7166 -0.5327
H -0.3742 -0.9501 1.0743
C 0.5760 1.4849 0.9190
SMILES: C=C/C=C(\C=O)[C@@H]1CO1

15
C4H7N3O
H -2.2102 2.3016 0.1626
C 0.6581 -2.1517 0.0197
N 2.1815 -2.1014 -1.8860
H 0.2526 0.2422 -1.3055
C 0.0749 -0.9058 0.4881
H 0.0664 2.4609 -0.2282
N -1.7274 1.4333 -0.0220
C -0.3063 1.5733 0.2819
N 1.4773 -2.1414 -1.0018
O -0.6844 -0.9152 1.4422
H -2.1246 0.7375 0.5961
H 0.4546 -3.1073 0.4696
H 1.5322 0.5151 -0.1276
H -0.0985 1.6905 1.3498
C 0.4539 0.3683 -0.2389
SMILES: [N-]=[N+]=CC(=O)CCN

38
C12H17N6O2P
P 0.6309 -3.7009 -0.3947
C 0.8431 0.0377 -0.2876
C -1.8186 2.9049 -0.4297
O -1.5726 0.5130 -0.3340
H 0.2748 -4.3991 1.9056
C -0.1937 -2.0725 -0.0432
H 1.6852 -0.1424 -0.9573
N -1.8176 4.1601 0.1172
O 0.4761 2.2410 -3.8689
C -0.3860 0.8706 -2.3850
H 1.2920 2.7407 -3.9482
C -1.1423 3.1980 2.1631
H -2.1145 2.8514 -1.4682
H -1.0481 -2.3022 0.5963
C -0.4336 0.0728 -1.1245
H -1.7356 -1.6106 -1.5547
H -1.2428 0.8479 -3.0557
H 1.8176 -4.9835 1.2853
H 2.9271 -3.9389 -1.1042
H -0.2895 1.4212 4.4728
H 2.1352 -2.6646 -2.0210
H 0.1809 -0.7351 1.4552
C -1.4917 4.3183 1.3758
H 1.6556 -3.2807 1.7809
C -0.6861 -1.4109 -1.3498
C -1.1367 1.9081 1.5969
H 1.0389 0.9659 0.2456
H 2.6669 -2.3493 -0.3474
H -0.1001 -1.7406 -2.2104
N -0.7769 3.1007 3.4598
C 1.1476 -4.1248 1.3134
H -1.5013 5.3189 1.7863
N -0.5795 1.8086 3.5903
C -1.4878 1.7505 0.2361
N 0.6389 1.5760 -2.6512
N 0.6667 -1.0789 0.6369
N -0.7679 1.0215 2.5428
C 2.2452 -3.0928 -1.0247
SMILES: CP(C)[C@@H]1C[C@@](/C=N/O)(Oc2cncc3n[nH]nc23)CN1

38
C12H17N6O2P
N 3.0060 2.2595 0.5880
N 4.3212 1.6849 -2.7719
H -4.3950 -1.2876 -1.6122
C 2.8266 0.5320 -1.5714
H 4.3892 3.3758 -0.4439
C -2.0139 -0.6465 0.1315
H -0.4297 0.8618 0.1805
P -2.9915 0.5434 -0.8827
H -1.2033 -1.4296 -1.5601
O 1.2393 -0.8196 -0.4834
H -0.8574 -2.8708 0.9461
H 2.0320 -2.0575 1.6926
N -1.5693 -1.7854 -0.6812
H 1.6054 1.0558 1.5197
C 3.7439 2.5081 -0.4622
N 0.7317 -1.1144 2.9792
H -2.6433 -1.0440 0.9354
H 1.1918 -1.2753 4.7752
C 0.3372 -1.1081 0.6023
H 0.1675 -2.9895 -0.5031
H 4.1248 0.3814 -4.3064
C -0.4594 -2.3261 0.0884
H -4.1913 2.4217 0.0612
H -2.5784 2.2990 0.7562
C -0.7409 -0.0181 0.7455
C 1.1341 -1.4564 1.8227
H -4.9326 -0.6946 -0.0286
C 2.1703 1.1707 0.6080
C -3.4502 1.7232 0.4484
C 3.6803 1.6497 -1.5849
N 2.9386 -0.1210 -2.7433
H -5.3142 0.2180 -1.5038
H -0.8787 0.2726 1.7842
C -4.5615 -0.3960 -1.0103
O 1.5762 -1.6261 3.9687
N 3.8297 0.6233 -3.3755
H -3.8684 1.2127 1.3179
C 2.0332 0.2729 -0.4268
SMILES: CP(C)[C@@H]1C[C@](/C=N/O)(Oc2cncc3n[nH]nc23)CN1